Conformers (calculated, isolated molecules, atoms numbered as in the SMILES, hydrogens last, ±0.4 kJ/mol)

**CC(C)(C)[C@H]1CC[C@H]2CC[C@@H]2O1**

conformer: shape | relative energy (kJ/mol)
1: C1-C2-C5-C6 62° | 0.00
2: C1-C2-C5-C6 -167°; C2 on C5 axial; C9 on C8 equatorial; C10 on C11 equatorial | 9.10

**CC(C)(C)[C@H]1CC[C@@H]2CC[C@H]2O1**

1: C1-C2-C5-C6 174°; C2 on C5 equatorial; C9 on C8 equatorial; C10 on C11 equatorial | 0.00
2: C1-C2-C5-C6 173° | 31.39

**O=C(O[C@H]1CCCCCN1)c1cccs1**

1: O1-C2-O3-C4 1°; C2-O3-C4-C5 167°; O1-C2-C11-C12 -179° | 0.00
2: O1-C2-O3-C4 -2°; C2-O3-C4-C5 82°; O1-C2-C11-C12 0° | 5.94
3: O1-C2-O3-C4 -1°; C2-O3-C4-C5 166°; O1-C2-C11-C12 180° | 7.02
4: O1-C2-O3-C4 -2°; C2-O3-C4-C5 82°; O1-C2-C11-C12 179° | 7.32
5: O1-C2-O3-C4 -1°; C2-O3-C4-C5 169°; O1-C2-C11-C12 179° | 10.23